# Heats of reaction, calculated (gas phase, 298.15 K, from a machine-learned potential, ±1 kcal/mol)

reaction: type; reaction enthalpy (kcal/mol); Gibbs energy of reaction (kcal/mol)
- COC(=O)c1nc2cc([N+](=O)[O-])c(NC(C)=O)cc2[nH]1 + O (water) -> COC(=O)c1nc2ccc(NC(C)=O)cc2[nH]1 + O[N+](=O)[O-] (nitric acid): reverse of the nitration of the aromatic ring with nitric acid; 29.8; 27.9
- CC(=O)Nc1ccc2nc(C(=O)OCCl)[nH]c2c1 + Cl (hydrogen chloride) -> COC(=O)c1nc2ccc(NC(C)=O)cc2[nH]1 + ClCl (chlorine): reverse of the chlorination of a saturated carbon; 27.6; 26.6
- COC(=O)c1nc2ccc(NC(C)=O)c(Cl)c2[nH]1 + Cl (hydrogen chloride) -> COC(=O)c1nc2ccc(NC(C)=O)cc2[nH]1 + ClCl (chlorine): reverse of the chlorination of the aromatic ring; 28.4; 27.7
- COC(=O)c1nc2ccc(NC(=O)CCl)cc2[nH]1 + Cl (hydrogen chloride) -> COC(=O)c1nc2ccc(NC(C)=O)cc2[nH]1 + ClCl (chlorine): reverse of the chlorination of a saturated carbon; 27.0; 25.6